Conformers (computed, isolated molecules, atoms numbered as in the SMILES, hydrogens last, ±0.1 kcal/mol)

**CSc1ccc(SC2(C(=O)Cc3nccs3)CCC2)c(C)c1**

conformer,shape,relative energy (kcal/mol)
1,C1-S2-C3-C4 2°; C5-C6-S7-C8 -35°; C6-S7-C8-C9 -50°; S7-C8-C9-O10 125°; C8-C9-C11-C12 114°,0.00
2,C1-S2-C3-C4 -4°; C5-C6-S7-C8 1°; C6-S7-C8-C9 -67°; S7-C8-C9-O10 133°; C8-C9-C11-C12 -73°,3.25
3,C1-S2-C3-C4 80°; C5-C6-S7-C8 -6°; C6-S7-C8-C9 -64°; S7-C8-C9-O10 142°; C8-C9-C11-C12 95°,3.39
4,C1-S2-C3-C4 176°; C5-C6-S7-C8 64°; C6-S7-C8-C9 55°; S7-C8-C9-O10 36°; C8-C9-C11-C12 88°,3.61
5,C1-S2-C3-C4 180°; C5-C6-S7-C8 -73°; C6-S7-C8-C9 82°; S7-C8-C9-O10 -116°; C8-C9-C11-C12 119°,3.80

**CSc1ccc(SCS(C)(=O)=O)cc1**

conformer,shape,relative energy (kcal/mol)
1,C1-S2-C3-C4 -2°; C5-C6-S7-C8 84°; C6-S7-C8-S9 -93°; S7-C8-S9-C10 -60°,0.00
2,C1-S2-C3-C4 0°; C5-C6-S7-C8 69°; C6-S7-C8-S9 -99°; S7-C8-S9-C10 -57°,0.08
3,C1-S2-C3-C4 -178°; C5-C6-S7-C8 93°; C6-S7-C8-S9 -87°; S7-C8-S9-C10 -60°,0.19
4,C1-S2-C3-C4 2°; C5-C6-S7-C8 129°; C6-S7-C8-S9 -88°; S7-C8-S9-C10 59°,0.80
5,C1-S2-C3-C4 180°; C5-C6-S7-C8 57°; C6-S7-C8-S9 91°; S7-C8-S9-C10 -59°,0.80